**Vibrations (calculated, isolated molecules, harmonic)**

O[C@]12CS[C@@H]3CCC[C@H]3[C@H]1CCO2, C10H16O2S

Vibrational wavenumbers, cm⁻¹: 20, 87, 133, 154, 215, 241, 278, 287, 303, 361, 369, 392, 434, 459, 577, 590, 606, 657, 695, 741, 792, 808, 829, 855, 884, 897, 921, 929, 971, 980, 998, 1023, 1039, 1049, 1068, 1099, 1101, 1129, 1154, 1180, 1181, 1204, 1225, 1239, 1258, 1263, 1270, 1279, 1295, 1312, 1316, 1327, 1332, 1342, 1359, 1374, 1387, 1400, 1412, 1472, 1494, 1499, 1502, 1521, 1526, 3010, 3036, 3044, 3053, 3054, 3062, 3066, 3067, 3079, 3094, 3107, 3119, 3120, 3121, 3134, 3806
Zero-point energy: 6.885 eV
Entropy at 298.15 K (vibrations below 60 cm^-1 counted as 60): 438.8 J/(mol K)
Rotational constants (GHz): 1.137, 0.634, 0.504

Br[C@H]1NCC[C@H]2CCCS[C@H]21, C8H14BrNS

Vibrational wavenumbers, cm⁻¹: 88, 114, 143, 167, 216, 262, 279, 314, 322, 359, 422, 468, 515, 564, 616, 700, 739, 743, 821, 833, 851, 876, 925, 929, 954, 976, 1026, 1027, 1066, 1079, 1108, 1124, 1154, 1187, 1197, 1212, 1242, 1246, 1280, 1293, 1312, 1321, 1333, 1358, 1375, 1381, 1386, 1397, 1412, 1471, 1481, 1488, 1494, 1496, 1502, 2984, 3017, 3028, 3034, 3035, 3038, 3039, 3067, 3075, 3084, 3090, 3103, 3107, 3501
Zero-point energy: 5.880 eV
Entropy at 298.15 K (vibrations below 60 cm^-1 counted as 60): 423.2 J/(mol K)
Rotational constants (GHz): 1.190, 0.495, 0.397

Br[C@H]1NCC[C@H]2CCCS[C@@H]21, C8H14BrNS

Vibrational wavenumbers, cm⁻¹: 63, 109, 137, 155, 229, 278, 300, 331, 348, 361, 382, 428, 460, 515, 541, 697, 735, 780, 817, 828, 867, 884, 911, 949, 972, 1009, 1024, 1045, 1085, 1106, 1123, 1129, 1144, 1166, 1191, 1203, 1224, 1246, 1268, 1290, 1314, 1326, 1334, 1362, 1377, 1379, 1385, 1393, 1398, 1471, 1478, 1485, 1491, 1497, 1498, 3000, 3009, 3012, 3021, 3031, 3034, 3037, 3064, 3070, 3079, 3081, 3101, 3105, 3502
Zero-point energy: 5.868 eV
Entropy at 298.15 K (vibrations below 60 cm^-1 counted as 60): 428.1 J/(mol K)
Rotational constants (GHz): 1.027, 0.532, 0.366

Br[C@H]1NCC[C@@H]2CCCS[C@@H]21, C8H14BrNS

Vibrational wavenumbers, cm⁻¹: 57, 104, 132, 162, 185, 270, 294, 308, 353, 356, 391, 466, 488, 562, 578, 678, 685, 723, 782, 836, 845, 892, 929, 935, 956, 975, 1021, 1049, 1078, 1092, 1104, 1136, 1150, 1161, 1210, 1240, 1257, 1264, 1269, 1274, 1314, 1324, 1327, 1349, 1364, 1385, 1386, 1406, 1419, 1472, 1485, 1486, 1497, 1503, 1521, 2992, 3027, 3032, 3034, 3038, 3047, 3071, 3076, 3084, 3091, 3104, 3113, 3144, 3585
Zero-point energy: 5.885 eV
Entropy at 298.15 K (vibrations below 60 cm^-1 counted as 60): 429.7 J/(mol K)
Rotational constants (GHz): 1.056, 0.538, 0.402